Conformers (calculated, isolated molecules, atoms numbered as in the SMILES, hydrogens last, ±0.1 kcal/mol)

CN(C)[C@@H]1[C@@H](S(N)(=O)=O)CCC[C@]1(C(F)F)N(C)C:

{"conformer": "1", "shape": "C1-N2-C4-C5 -140°; C4-C5-S6-N7 -40°; C5-S6-N7-H28 106°; C12-C13-C14-F15 -78°; C12-C13-N17-C18 163°; N2 on C4 axial; S6 on C5 axial; C14 on C13 axial; N17 on C13 equatorial", "relative_energy_kcal_per_mol": 0.00}
{"conformer": "2", "shape": "C1-N2-C4-C5 84°; C4-C5-S6-N7 -80°; C5-S6-N7-H28 -150°; C12-C13-C14-F15 -43°; C12-C13-N17-C18 69°; N2 on C4 equatorial; S6 on C5 equatorial; C14 on C13 equatorial; N17 on C13 axial", "relative_energy_kcal_per_mol": 0.28}
{"conformer": "3", "shape": "C1-N2-C4-C5 86°; C4-C5-S6-N7 -75°; C5-S6-N7-H28 -81°; C12-C13-C14-F15 69°; C12-C13-N17-C18 -58°; hydrogen bond N7-H···N2 2.09 Å", "relative_energy_kcal_per_mol": 1.51}
{"conformer": "4", "shape": "C1-N2-C4-C5 -100°; C4-C5-S6-N7 177°; C5-S6-N7-H28 -112°; C12-C13-C14-F15 70°; C12-C13-N17-C18 71°", "relative_energy_kcal_per_mol": 2.05}
{"conformer": "5", "shape": "C1-N2-C4-C5 140°; C4-C5-S6-N7 -41°; C5-S6-N7-H28 -133°; C12-C13-C14-F15 -78°; C12-C13-N17-C18 33°; N2 on C4 axial; S6 on C5 axial; C14 on C13 axial; N17 on C13 equatorial", "relative_energy_kcal_per_mol": 2.08}

CN(C)[C@@H]1[C@@H](S(N)(=O)=O)CCC[C@@]2(S(N)(=O)=O)[C@H](CN)[C@@]12Cl:

{"conformer": "1", "shape": "C1-N2-C4-C5 63°; C4-C5-S6-N7 -78°; C5-S6-N7-H31 81°; C12-C13-S14-N15 71°; C13-S14-N15-H39 -73°; hydrogen bond N15-H···N20 2.09 Å", "relative_energy_kcal_per_mol": 0.00}
{"conformer": "2", "shape": "C1-N2-C4-C5 58°; C4-C5-S6-N7 29°; C5-S6-N7-H31 144°; C12-C13-S14-N15 -83°; C13-S14-N15-H39 -101°", "relative_energy_kcal_per_mol": 5.65}
{"conformer": "3", "shape": "C1-N2-C4-C5 63°; C4-C5-S6-N7 30°; C5-S6-N7-H31 -90°; C12-C13-S14-N15 68°; C13-S14-N15-H39 115°", "relative_energy_kcal_per_mol": 5.84}
{"conformer": "4", "shape": "C1-N2-C4-C5 -106°; C4-C5-S6-N7 173°; C5-S6-N7-H31 125°; C12-C13-S14-N15 59°; C13-S14-N15-H39 -119°", "relative_energy_kcal_per_mol": 6.57}
{"conformer": "5", "shape": "C1-N2-C4-C5 25°; C4-C5-S6-N7 178°; C5-S6-N7-H31 122°; C12-C13-S14-N15 -81°; C13-S14-N15-H39 -99°", "relative_energy_kcal_per_mol": 8.30}